Geometry (computed, gas phase, Å, at the energy minimum)

**c1cc(NCc2cnncn2)c2cc3ncncc3cc2c1, C16H12N6**

34
c1cc(NCc2cnncn2)c2cc3ncncc3cc2c1 C16H12N6
N -2.4888 0.0066 4.9953
C -0.5737 0.2749 3.5787
C -1.4132 0.0810 2.4530
H 0.9243 -0.0406 -5.4947
C 1.3456 0.5534 2.1253
N -0.8729 -0.9062 -5.9408
H 4.3046 1.0632 0.5341
C 0.8522 -0.0341 -2.7224
C -3.2032 -0.1628 3.8339
C 1.0962 0.3652 -0.3313
N -2.7590 -0.1393 2.6101
H -3.1068 -1.8797 -3.8056
C -0.8655 0.1188 1.1716
C 2.7354 0.8162 1.9389
C 3.2533 0.8600 0.6815
H 1.2827 0.8979 -3.0987
H -0.5436 -0.4067 -1.2762
N -1.3138 -1.0245 -3.2202
C 0.4999 0.3393 0.9857
H 3.3569 0.9817 2.8077
C -0.1902 -0.5144 -3.6902
C 0.0190 -0.4582 -5.0743
H 1.6676 -0.7734 -2.7093
N -2.0109 -1.4255 -5.4668
H 1.4217 0.6690 4.2666
N 0.2755 0.1616 -1.4241
H -4.2618 -0.3369 3.9719
H 2.8964 0.6632 -1.4359
H -0.6199 0.3573 5.7508
C 0.7874 0.5111 3.4028
C -2.1749 -1.4574 -4.1533
C 2.4387 0.6290 -0.4585
C -1.2103 0.2193 4.8502
H -1.5488 -0.0090 0.3442

Rotational constants (GHz): 0.513, 0.146, 0.114

**c1cc(NCc2ncc3c(n2)CCN3)ncn1, C11H12N6**

29
c1cc(NCc2ncc3c(n2)CCN3)ncn1 C11H12N6
C 0.6168 2.6047 0.5678
C 1.8702 2.4169 -0.0294
H 2.1351 5.5021 0.7940
H -1.2951 -6.1083 -1.5830
N -2.8599 -5.1643 -0.6153
H 0.2083 -4.1240 -1.5495
C -1.6173 -5.1758 -1.1379
H 2.4560 4.2588 2.0176
N -2.5127 -2.8778 0.0038
H -1.2707 -0.7512 1.2103
C 0.5269 4.0227 1.0559
H -1.9271 -0.2218 -0.3170
H -0.0602 4.6080 0.3460
C -0.7835 -4.0873 -1.1223
N -0.5419 -1.7884 -0.4591
N 1.1927 0.2079 -0.4965
N 2.6072 3.5972 0.0001
H -4.2130 -3.9666 0.3511
C 0.0365 0.4914 0.0834
H 0.3920 -1.7635 -0.8322
C -1.0144 -0.5813 0.1623
C -1.2824 -2.9124 -0.5225
H 3.0636 0.9184 -1.0440
H 0.0626 4.1042 2.0346
C 2.0021 4.4529 1.0414
H 3.6084 3.4976 0.0476
C 2.1288 1.1735 -0.5628
N -0.3088 1.6741 0.6339
C -3.2200 -4.0079 -0.0786

Rotational constants (GHz): 2.150, 0.173, 0.161